## Tautomers, computed (isolated molecules, 298.15 K, machine-learned potential, ±2 kJ/mol)

| tautomer A | tautomer B | ΔH (A to B) (kJ/mol) | ΔG (A to B) (kJ/mol) | B at equilibrium (%) |
| --- | --- | --- | --- | --- |
| CSc1ccc(N)nc1 | CSc1ccc(=N)[nH]c1 | 56 | 56 | <1 |
| CSc1ccc(NC(C)=O)cn1 | CSc1ccc(N=C(C)O)cn1 | 42 | 43 | <1 |
| CSc1ccc(NC(C)=O)cn1 | C=C(O)Nc1ccc(SC)nc1 | 101 | 104 | <1 |
| CSc1ccc(OC(C)=O)cn1 | C=C(O)Oc1ccc(SC)nc1 | 103 | 104 | <1 |
| CSc1ccc(OC(C)=O)nc1 | C=C(O)Oc1ccc(SC)cn1 | 87 | 92 | <1 |